Tautomeric equilibria (computed, gas phase, 298.15 K, from a machine-learned potential, ±0.7 kcal/mol)

| tautomer A | tautomer B | ΔH (A to B) (kcal/mol) | ΔG (A to B) (kcal/mol) |
| --- | --- | --- | --- |
| C=CC(C)C(O)=NCCc1ccccc1 | C=CC(C)C(=O)NCCc1ccccc1 | -15.2 | -15.4 |
| C=CC(C)=C(O)NCCc1ccccc1 | C=CC(C)C(=O)NCCc1ccccc1 | -20.9 | -20.9 |